Conformers, calculated (gas phase, atoms numbered as in the SMILES, hydrogens last, from a machine-learned potential, ±0.004 eV):

**C=C(/C=C\CO)c1ccc(N)cc1**

| conformer | shape | energy above the lowest (eV) |
| --- | --- | --- |
| 1 | C1-C2-C3-C4 143°; C3-C4-C5-O6 113°; C4-C5-O6-H20 -72°; C1-C2-C7-C8 136°; C9-C10-N11-H23 157° | 0.000 |
| 2 | C1-C2-C3-C4 46°; C3-C4-C5-O6 134°; C4-C5-O6-H20 -60°; C1-C2-C7-C8 -151°; C9-C10-N11-H23 156° | 0.003 |
| 3 | C1-C2-C3-C4 46°; C3-C4-C5-O6 135°; C4-C5-O6-H20 -62°; C1-C2-C7-C8 28°; C9-C10-N11-H23 155° | 0.003 |
| 4 | C1-C2-C3-C4 144°; C3-C4-C5-O6 113°; C4-C5-O6-H20 -75°; C1-C2-C7-C8 -43°; C9-C10-N11-H23 27° | 0.006 |
| 5 | C1-C2-C3-C4 -154°; C3-C4-C5-O6 150°; C4-C5-O6-H20 179°; C1-C2-C7-C8 46°; C9-C10-N11-H23 26° | 0.055 |

**C=C(/C=C\CO)c1ccccc1**

| conformer | shape | energy above the lowest (eV) |
| --- | --- | --- |
| 1 | C1-C2-C3-C4 45°; C3-C4-C5-O6 136°; C4-C5-O6-H19 -62°; C1-C2-C7-C8 31° | 0.000 |
| 2 | C1-C2-C3-C4 146°; C3-C4-C5-O6 114°; C4-C5-O6-H19 -75°; C1-C2-C7-C8 -46° | 0.000 |
| 3 | C1-C2-C3-C4 43°; C3-C4-C5-O6 142°; C4-C5-O6-H19 176°; C1-C2-C7-C8 32° | 0.029 |

**C=C(/C=C\COC)C(C)=O**

| conformer | shape | energy above the lowest (eV) |
| --- | --- | --- |
| 1 | C1-C2-C3-C4 40°; C3-C4-C5-O6 -93°; C4-C5-O6-C7 -178°; C1-C2-C8-C9 -3° | 0.000 |
| 2 | C1-C2-C3-C4 41°; C3-C4-C5-O6 140°; C4-C5-O6-C7 -71°; C1-C2-C8-C9 -4° | 0.015 |
| 3 | C1-C2-C3-C4 42°; C3-C4-C5-O6 144°; C4-C5-O6-C7 177°; C1-C2-C8-C9 178° | 0.059 |
| 4 | C1-C2-C3-C4 46°; C3-C4-C5-O6 138°; C4-C5-O6-C7 -72°; C1-C2-C8-C9 177° | 0.067 |

**C=C(/C=C\COC)C(N)=O**

| conformer | shape | energy above the lowest (eV) |
| --- | --- | --- |
| 1 | C1-C2-C3-C4 131°; C3-C4-C5-O6 114°; C4-C5-O6-C7 180°; C1-C2-C8-N9 164°; C2-C8-N9-H20 176° | 0.000 |
| 2 | C1-C2-C3-C4 -48°; C3-C4-C5-O6 -141°; C4-C5-O6-C7 -178°; C1-C2-C8-N9 167°; C2-C8-N9-H20 -16° | 0.027 |
| 3 | C1-C2-C3-C4 -48°; C3-C4-C5-O6 96°; C4-C5-O6-C7 179°; C1-C2-C8-N9 170°; C2-C8-N9-H20 -16° | 0.039 |
| 4 | C1-C2-C3-C4 52°; C3-C4-C5-O6 134°; C4-C5-O6-C7 -72°; C1-C2-C8-N9 -169°; C2-C8-N9-H20 173° | 0.043 |

**C=C(/C=C/COC)C1CC1**

| conformer | shape | energy above the lowest (eV) |
| --- | --- | --- |
| 1 | C1-C2-C3-C4 -178°; C3-C4-C5-O6 -123°; C4-C5-O6-C7 69°; C1-C2-C8-C9 97° | 0.000 |
| 2 | C1-C2-C3-C4 177°; C3-C4-C5-O6 -122°; C4-C5-O6-C7 70°; C1-C2-C8-C9 -96° | 0.003 |
| 3 | C1-C2-C3-C4 -177°; C3-C4-C5-O6 126°; C4-C5-O6-C7 176°; C1-C2-C8-C9 26° | 0.017 |
| 4 | C1-C2-C3-C4 -177°; C3-C4-C5-O6 -125°; C4-C5-O6-C7 -178°; C1-C2-C8-C9 27° | 0.018 |
| 5 | C1-C2-C3-C4 177°; C3-C4-C5-O6 11°; C4-C5-O6-C7 80°; C1-C2-C8-C9 -98° | 0.034 |

**C=C(/C=C\COC)C1CC1**

| conformer | shape | energy above the lowest (eV) |
| --- | --- | --- |
| 1 | C1-C2-C3-C4 40°; C3-C4-C5-O6 146°; C4-C5-O6-C7 178°; C1-C2-C8-C9 92° | 0.000 |
| 2 | C1-C2-C3-C4 47°; C3-C4-C5-O6 134°; C4-C5-O6-C7 -71°; C1-C2-C8-C9 91° | 0.005 |
| 3 | C1-C2-C3-C4 -178°; C3-C4-C5-O6 137°; C4-C5-O6-C7 -72°; C1-C2-C8-C9 92° | 0.014 |
| 4 | C1-C2-C3-C4 46°; C3-C4-C5-O6 136°; C4-C5-O6-C7 -72°; C1-C2-C8-C9 -24° | 0.014 |
| 5 | C1-C2-C3-C4 41°; C3-C4-C5-O6 146°; C4-C5-O6-C7 179°; C1-C2-C8-C9 -23° | 0.017 |